Computed positions (Å) and forces (eV/Å, ±0.009), one bond to hydrogen stretched or pressed. Atoms in the order of the SMILES, hydrogens last

molecule	bond	relaxed length (Å)	length (Å)	force on H, away from its neighbour (eV/Å)	energy above the relaxed shape (eV)
CC(=O)CC(=O)CC(C)(C)C	C9–H21	1.09	1.21	-2.59	0.16
C#CCCC(=O)/C=C/P(C)C	C10–H21	1.09	1.30	-3.98	0.53
C#CCC(=O)CP(C)C	C3–H12	1.09	1.30	-3.99	0.53
FC(F)(F)O/C=N\CS	C8–H11	1.09	1.19	-2.70	0.16
CC(=O)OOC(=O)C[S@](C)=O	C1–H12	1.09	1.00	3.90	0.16
COC(CC=O)(OC)[Si](C)(C)C	C4–H17	1.10	1.43	-4.36	0.97

CC(=O)CC(=O)CC(C)(C)C

atom x y z Fx Fy Fz
C1 -2.25 -0.51 -3.01 -0.01 0.05 -0.02
C2 -2.39 -0.52 -1.51 0.02 0.00 0.01
O3 -3.04 0.30 -0.90 0.00 0.00 0.00
C4 -1.61 -1.60 -0.77 0.00 -0.01 0.02
C5 -0.23 -1.01 -0.48 0.01 -0.01 -0.03
O6 0.66 -1.11 -1.30 -0.02 0.01 0.03
C7 -0.12 -0.29 0.83 -0.03 0.01 0.02
C8 1.13 0.55 1.10 -0.05 -0.09 0.10
C9 2.38 -0.32 1.15 -0.22 -1.60 1.61
C10 1.28 1.63 0.03 0.07 0.01 -0.01
C11 0.94 1.23 2.46 0.00 -0.01 0.02
H12 -2.74 -1.40 -3.42 -0.01 -0.01 0.00
H13 -1.19 -0.58 -3.27 0.00 0.00 0.00
H14 -2.70 0.38 -3.42 0.01 -0.03 0.01
H15 -2.13 -1.83 0.15 0.00 0.00 -0.01
H16 -1.48 -2.48 -1.39 0.00 0.01 0.01
H17 -0.22 -1.06 1.61 0.01 0.01 -0.01
H18 -1.02 0.33 0.92 0.02 -0.01 -0.01
H19 3.25 0.29 1.40 -0.01 -0.07 0.07
H20 2.56 -0.81 0.20 -0.01 -0.07 0.07
H21 2.27 -1.17 2.00 0.25 1.82 -1.83
H22 1.47 1.20 -0.95 0.00 0.00 -0.02
H23 2.12 2.28 0.28 -0.01 0.00 0.00
H24 0.39 2.25 -0.03 -0.01 -0.01 0.01
H25 1.81 1.83 2.71 0.00 0.00 -0.01
H26 0.06 1.88 2.45 0.00 0.01 0.00
H27 0.80 0.48 3.25 0.01 0.01 -0.02

C#CCCC(=O)/C=C/P(C)C

atom x y z Fx Fy Fz
C1 2.18 -2.49 -4.07 -0.04 0.04 0.02
C2 1.50 -1.55 -3.75 0.04 -0.04 -0.02
C3 0.68 -0.42 -3.33 -0.01 0.01 0.00
C4 0.37 -0.48 -1.84 0.00 -0.02 -0.01
C5 -0.49 0.68 -1.39 -0.02 0.04 -0.01
O6 -0.84 1.54 -2.17 0.01 -0.03 0.02
C7 -0.91 0.76 0.03 -0.01 0.00 0.00
C8 -0.57 -0.13 0.97 -0.01 0.05 -0.03
P9 -1.16 -0.16 2.68 -0.01 -0.01 0.17
C10 -1.66 1.58 2.93 -0.61 0.41 3.37
C11 0.47 -0.16 3.53 -0.01 0.00 0.00
H12 2.77 -3.32 -4.36 0.01 0.00 0.00
H13 -0.25 -0.41 -3.89 0.00 0.00 0.00
H14 1.18 0.52 -3.56 0.01 0.00 0.00
H15 1.30 -0.48 -1.26 0.00 0.00 0.00
H16 -0.13 -1.42 -1.59 0.00 0.00 0.00
H17 -1.53 1.62 0.25 0.00 0.00 -0.01
H18 0.05 -0.98 0.70 0.00 0.00 0.01
H19 -0.89 2.28 2.60 0.00 0.05 0.18
H20 -2.58 1.79 2.39 -0.07 0.04 0.18
H21 -1.90 1.76 4.20 0.72 -0.53 -3.88
H22 1.09 0.69 3.24 0.00 0.00 0.00
H23 0.30 -0.12 4.61 0.00 0.00 -0.01
H24 1.00 -1.08 3.31 0.00 0.00 0.00

C#CCC(=O)CP(C)C

atom x y z Fx Fy Fz
C1 1.96 1.99 -2.75 0.10 0.00 -0.05
C2 0.88 1.91 -2.22 -0.29 0.11 0.10
C3 -0.40 1.80 -1.54 -1.65 2.93 -0.36
C4 -0.25 1.49 -0.05 -0.13 0.24 -0.08
O5 -0.78 2.19 0.78 0.00 -0.02 0.11
C6 0.49 0.24 0.32 0.00 -0.01 -0.03
P7 -0.66 -1.22 0.19 -0.01 0.00 0.00
C8 -1.61 -0.96 1.73 0.02 0.01 0.01
C9 0.50 -2.52 0.75 0.01 -0.03 -0.02
H10 2.90 2.08 -3.23 -0.01 -0.01 0.01
H11 -0.98 0.98 -1.98 -0.10 0.15 -0.04
H12 -1.09 2.90 -1.65 2.07 -3.39 0.35
H13 0.87 0.32 1.33 0.00 0.01 0.00
H14 1.31 0.07 -0.38 0.01 -0.01 -0.01
H15 -2.31 -1.78 1.87 -0.01 -0.01 0.00
H16 -2.18 -0.03 1.66 0.00 -0.01 0.00
H17 -0.96 -0.90 2.60 -0.01 0.00 -0.01
H18 -0.05 -3.45 0.89 0.01 0.01 0.00
H19 1.26 -2.69 -0.02 -0.02 0.00 0.01
H20 0.99 -2.25 1.68 0.00 0.00 0.00

FC(F)(F)O/C=N\CS

atom x y z Fx Fy Fz
F1 -1.57 2.09 1.07 -0.01 0.00 0.00
C2 -0.92 1.12 1.70 -0.01 0.01 0.02
F3 -1.83 0.38 2.33 0.01 0.01 -0.01
F4 -0.11 1.65 2.59 0.00 0.00 0.00
O5 -0.17 0.38 0.85 0.01 -0.01 -0.01
C6 -0.86 -0.27 -0.17 -0.01 0.00 0.01
N7 -0.29 -0.99 -1.02 0.07 -0.06 -0.04
C8 1.15 -1.13 -0.95 0.61 -2.16 -1.04
S9 2.01 0.19 -1.85 -0.03 -0.07 0.01
H10 -1.93 -0.11 -0.17 0.01 0.00 -0.01
H11 1.45 -2.18 -1.43 -0.68 2.36 1.11
H12 1.54 -1.08 0.06 0.02 -0.08 -0.04
H13 1.54 -0.15 -3.06 0.00 0.01 -0.01

CC(=O)OOC(=O)C[S@](C)=O

atom x y z Fx Fy Fz
C1 3.30 0.98 0.88 -1.18 1.66 -3.12
C2 1.82 0.78 0.77 0.03 0.09 -0.10
O3 1.14 -0.02 1.33 -0.02 -0.05 0.04
O4 1.34 1.70 -0.14 -0.01 0.00 0.00
O5 -0.07 1.53 -0.32 -0.01 0.00 0.00
C6 -0.33 0.44 -1.11 0.05 -0.03 -0.03
O7 0.51 -0.26 -1.60 -0.04 0.03 0.02
C8 -1.81 0.29 -1.21 0.00 0.03 0.01
S9 -2.58 -0.34 0.33 0.00 -0.01 0.00
C10 -1.62 -1.85 0.43 0.01 0.00 -0.01
O11 -3.95 -0.72 -0.08 0.00 0.00 0.00
H12 3.62 0.53 1.71 1.25 -1.73 3.27
H13 3.77 0.51 0.02 -0.03 0.04 -0.04
H14 3.56 2.03 0.88 -0.02 0.00 -0.05
H15 -2.30 1.25 -1.40 0.00 -0.01 0.00
H16 -2.06 -0.42 -1.99 0.00 -0.01 -0.01
H17 -2.07 -2.42 1.24 0.00 0.00 0.00
H18 -1.70 -2.39 -0.50 0.00 0.00 0.01
H19 -0.59 -1.60 0.67 0.00 0.00 0.00

COC(CC=O)(OC)[Si](C)(C)C

atom x y z Fx Fy Fz
C1 2.40 0.10 1.77 0.03 -0.05 0.00
O2 1.18 -0.40 1.26 -0.04 -0.03 0.01
C3 0.61 0.32 0.18 0.49 0.29 0.06
C4 1.62 0.47 -0.97 2.41 2.06 1.13
C5 1.03 1.14 -2.18 0.26 0.27 0.16
O6 0.98 0.62 -3.27 0.02 -0.08 0.04
O7 0.34 1.66 0.55 -0.07 0.01 0.02
C8 -0.60 1.82 1.61 -0.02 -0.02 -0.01
Si9 -0.92 -0.76 -0.32 -0.03 -0.04 -0.07
C10 -1.79 -1.38 1.21 0.03 0.02 0.03
C11 -2.08 0.26 -1.38 0.01 0.01 0.03
C12 -0.26 -2.20 -1.29 -0.01 0.02 -0.03
H13 3.24 -0.14 1.12 -0.03 0.01 0.05
H14 2.55 -0.39 2.73 -0.02 -0.01 0.02
H15 2.36 1.18 1.92 0.01 0.01 0.00
H16 2.03 -0.50 -1.25 0.23 0.09 0.07
H17 2.68 1.31 -0.50 -3.23 -2.50 -1.52
H18 0.62 2.15 -2.01 -0.03 -0.03 0.01
H19 -0.54 2.85 1.92 0.00 0.00 0.00
H20 -1.61 1.60 1.27 0.00 0.01 0.01
H21 -0.35 1.17 2.45 0.00 0.00 0.00
H22 -1.07 -1.80 1.91 -0.01 0.00 -0.01
H23 -2.49 -2.16 0.93 -0.01 0.00 -0.01
H24 -2.35 -0.60 1.72 0.01 -0.01 0.00
H25 -2.31 1.22 -0.92 0.00 -0.01 0.00
H26 -1.66 0.44 -2.37 0.01 0.01 -0.02
H27 -3.01 -0.28 -1.51 -0.01 -0.01 0.00
H28 -1.07 -2.89 -1.54 0.00 0.00 0.00
H29 0.49 -2.75 -0.72 0.02 -0.01 0.01
H30 0.20 -1.88 -2.23 0.00 -0.01 0.01